Conformers, calculated (gas phase, atoms numbered as in the SMILES, hydrogens last, ±0.4 kJ/mol)

CC(=O)[C@]1(/N=C/[C@H]2S[C@@H](Br)CC[C@H]2C(F)(F)F)CO1

conformer	shape	relative energy (kJ/mol)
1	C1-C2-C4-N5 -11°; C2-C4-N5-C6 130°; N5-C6-C7-S8 100°; C12-C13-C14-F15 -62°; C6 on C7 axial; Br10 on C9 axial; C14 on C13 equatorial	0.0
2	C1-C2-C4-N5 -6°; C2-C4-N5-C6 134°; N5-C6-C7-S8 -136°; C12-C13-C14-F15 154°; C6 on C7 axial; Br10 on C9 axial; C14 on C13 equatorial	6.3
3	C1-C2-C4-N5 -95°; C2-C4-N5-C6 -37°; N5-C6-C7-S8 104°; C12-C13-C14-F15 -62°; C6 on C7 axial; Br10 on C9 axial; C14 on C13 equatorial	13.4
4	C1-C2-C4-N5 -131°; C2-C4-N5-C6 -21°; N5-C6-C7-S8 -124°; C12-C13-C14-F15 38°; C6 on C7 axial; Br10 on C9 axial; C14 on C13 equatorial	17.0
5	C1-C2-C4-N5 -3°; C2-C4-N5-C6 137°; N5-C6-C7-S8 135°; C12-C13-C14-F15 -53°; C6 on C7 equatorial; Br10 on C9 equatorial; C14 on C13 axial	21.1

CC(=O)[C@]1(/N=C/[C@@H]2S[C@H](Br)CC[C@@H]2C(F)(F)F)CO1

conformer	shape	relative energy (kJ/mol)
1	C1-C2-C4-N5 -12°; C2-C4-N5-C6 136°; N5-C6-C7-S8 -104°; C12-C13-C14-F15 -177°; C6 on C7 axial; Br10 on C9 axial; C14 on C13 equatorial	0.0
2	C1-C2-C4-N5 -159°; C2-C4-N5-C6 136°; N5-C6-C7-S8 -100°; C12-C13-C14-F15 62°; C6 on C7 axial; Br10 on C9 axial; C14 on C13 equatorial	7.6
3	C1-C2-C4-N5 -156°; C2-C4-N5-C6 129°; N5-C6-C7-S8 124°; C12-C13-C14-F15 -43°; C6 on C7 axial; Br10 on C9 axial; C14 on C13 equatorial	11.7
4	C1-C2-C4-N5 -82°; C2-C4-N5-C6 -29°; N5-C6-C7-S8 -101°; C12-C13-C14-F15 -179°; C6 on C7 axial; Br10 on C9 axial; C14 on C13 equatorial	12.9
5	C1-C2-C4-N5 -147°; C2-C4-N5-C6 -71°; N5-C6-C7-S8 120°; C12-C13-C14-F15 -166°; C6 on C7 axial; Br10 on C9 axial; C14 on C13 equatorial	16.2

CC(=O)[C@]1(/N=C/[C@@H]2S[C@@H](Br)CC[C@@H]2C(F)(F)F)CO1

conformer	shape	relative energy (kJ/mol)
1	C1-C2-C4-N5 176°; C2-C4-N5-C6 119°; N5-C6-C7-S8 96°; C12-C13-C14-F15 -57°; C6 on C7 axial; Br10 on C9 equatorial; C14 on C13 equatorial	0.0
2	C1-C2-C4-N5 4°; C2-C4-N5-C6 137°; N5-C6-C7-S8 42°; C12-C13-C14-F15 -176°; C6 on C7 axial; Br10 on C9 equatorial; C14 on C13 equatorial	3.1
3	C1-C2-C4-N5 -9°; C2-C4-N5-C6 133°; N5-C6-C7-S8 -112°; C12-C13-C14-F15 -178°; C6 on C7 axial; Br10 on C9 equatorial; C14 on C13 equatorial	3.3

NC(=O)[C@]1([C@H](Cl)Cc2snnc2C[C@H]2CO2)CCC[C@@H](NO)CC1

conformer	shape	relative energy (kJ/mol)
1	H25-N1-C2-O3 0°; N1-C2-C4-C5 -115°; C2-C4-C5-Cl6 -171°; C4-C5-C7-C8 73°; C5-C7-C8-S9 60°; hydrogen bond N1-H···O16 1.97 Å	0.0
2	H25-N1-C2-O3 -4°; N1-C2-C4-C5 -58°; C2-C4-C5-Cl6 74°; C4-C5-C7-C8 -168°; C5-C7-C8-S9 -103°	5.1
3	H25-N1-C2-O3 -13°; N1-C2-C4-C5 -66°; C2-C4-C5-Cl6 77°; C4-C5-C7-C8 68°; C5-C7-C8-S9 71°	7.9
4	H25-N1-C2-O3 -10°; N1-C2-C4-C5 61°; C2-C4-C5-Cl6 176°; C4-C5-C7-C8 -173°; C5-C7-C8-S9 75°	11.7
5	H25-N1-C2-O3 -156°; N1-C2-C4-C5 -45°; C2-C4-C5-Cl6 -51°; C4-C5-C7-C8 -163°; C5-C7-C8-S9 -90°	17.9

CC(C)/C=C\[C@H](C=O)C(N)=O

conformer	shape	relative energy (kJ/mol)
1	C1-C2-C4-C5 -123°; C4-C5-C6-C7 -161°; C5-C6-C7-O8 5°; C5-C6-C9-N10 7°; C6-C9-N10-H23 -6°	0.0
2	C1-C2-C4-C5 119°; C4-C5-C6-C7 -67°; C5-C6-C7-O8 169°; C5-C6-C9-N10 -177°; C6-C9-N10-H23 -17°; hydrogen bond N10-H···O8 2.18 Å	1.8
3	C1-C2-C4-C5 117°; C4-C5-C6-C7 -80°; C5-C6-C7-O8 116°; C5-C6-C9-N10 -141°; C6-C9-N10-H23 1°	3.7
4	C1-C2-C4-C5 -126°; C4-C5-C6-C7 72°; C5-C6-C7-O8 -134°; C5-C6-C9-N10 147°; C6-C9-N10-H23 -178°; hydrogen bond N10-H···O8 1.94 Å	5.3

CO[C@H]1C[C@H]([Si](C)(C)C)C[C@H]2CCCC[C@H]21

conformer	shape	relative energy (kJ/mol)
1	C1-O2-C3-C4 70°; C4-C5-Si6-C7 177°; O2 on C3 axial; Si6 on C5 equatorial; C12 on C11 axial; C15 on C16 equatorial; C10 on C11 equatorial; C3 on C16 axial	0.0
2	C1-O2-C3-C4 72°; C4-C5-Si6-C7 -63°	21.4